**Conformers (computed, isolated molecules, atoms numbered as in the SMILES, hydrogens last, ±0.1 kcal/mol)**

CP(C)[C@@H]1CC[C@@H](OC[C@H]2NCCC[C@@H]2S)CO1:

conformer  shape                                                                                                                                                                           energy above the lowest (kcal/mol)
1          C1-P2-C4-C5 -67°; C6-C7-O8-C9 -168°; C7-O8-C9-C10 -174°; O8-C9-C10-N11 -74°; C14-C15-S16-H42 158°; P2 on C4 axial; O8 on C7 axial; C9 on C10 equatorial; S16 on C15 equatorial  0.00
2          C1-P2-C4-C5 -70°; C6-C7-O8-C9 -176°; C7-O8-C9-C10 174°; O8-C9-C10-N11 53°; C14-C15-S16-H42 -83°; P2 on C4 axial; O8 on C7 axial; C9 on C10 axial; S16 on C15 axial              1.83
3          C1-P2-C4-C5 -70°; C6-C7-O8-C9 -77°; C7-O8-C9-C10 -177°; O8-C9-C10-N11 53°; C14-C15-S16-H42 -82°; P2 on C4 axial; O8 on C7 axial; C9 on C10 axial; S16 on C15 axial              2.61
4          C1-P2-C4-C5 77°; C6-C7-O8-C9 -71°; C7-O8-C9-C10 107°; O8-C9-C10-N11 53°; C14-C15-S16-H42 47°                                                                                    2.81
5          C1-P2-C4-C5 -164°; C6-C7-O8-C9 -100°; C7-O8-C9-C10 77°; O8-C9-C10-N11 56°; C14-C15-S16-H42 44°                                                                                  4.91

C[C@@H]1CCO[C@H](C(=O)Nc2ccc3cnccc3c2)C1:

conformer  shape                                                                                                                                energy above the lowest (kcal/mol)
1          O5-C6-C7-O8 179°; C6-C7-N9-C10 -179°; C7-N9-C10-C11 -179°; C1 on C2 equatorial; C7 on C6 equatorial; hydrogen bond N9-H···O5 2.00 Å  0.00
2          O5-C6-C7-O8 177°; C6-C7-N9-C10 179°; C7-N9-C10-C11 -1°; C1 on C2 equatorial; C7 on C6 equatorial; hydrogen bond N9-H···O5 2.00 Å     0.71
3          O5-C6-C7-O8 177°; C6-C7-N9-C10 -177°; C7-N9-C10-C11 4°; C1 on C2 equatorial; C7 on C6 equatorial; hydrogen bond N9-H···O5 1.99 Å     0.73
4          O5-C6-C7-O8 175°; C6-C7-N9-C10 -179°; C7-N9-C10-C11 -177°; hydrogen bond N9-H···O5 2.00 Å                                            5.99

CO[C@@H]1CCN(F)C1:

conformer  shape              energy above the lowest (kcal/mol)
1          C1-O2-C3-C4 -79°   0.00
2          C1-O2-C3-C4 -70°   1.48
3          C1-O2-C3-C4 -176°  2.21
4          C1-O2-C3-C4 -168°  2.49
5          C1-O2-C3-C4 52°    3.19